# Conformers (calculated, gas phase, atoms numbered as in the SMILES, hydrogens last, from a machine-learned potential, ±0.4 kJ/mol)

## CCOc1ccc(C=O)c(/N=N/[C@H]2C[C@H]3CCC[C@@H]3CN2)c1

conformer: shape | relative energy (kJ/mol)
1: C1-C2-O3-C4 179°; C2-O3-C4-C5 180°; C6-C7-C8-O9 1°; C7-C10-N11-N12 -180°; N11-N12-C13-C14 97°; N12 on C13 equatorial; C16 on C15 equatorial; C18 on C19 equatorial | 0.0
2: C1-C2-O3-C4 -78°; C2-O3-C4-C5 -4°; C6-C7-C8-O9 -1°; C7-C10-N11-N12 -156°; N11-N12-C13-C14 105°; N12 on C13 equatorial; C16 on C15 equatorial; C18 on C19 equatorial | 8.6
3: C1-C2-O3-C4 -78°; C2-O3-C4-C5 -4°; C6-C7-C8-O9 -1°; C7-C10-N11-N12 -162°; N11-N12-C13-C14 -103°; N12 on C13 equatorial; C16 on C15 equatorial; C18 on C19 equatorial | 8.6
4: C1-C2-O3-C4 180°; C2-O3-C4-C5 0°; C6-C7-C8-O9 -168°; C7-C10-N11-N12 -131°; N11-N12-C13-C14 -102°; N12 on C13 equatorial; C16 on C15 equatorial; C18 on C19 equatorial | 10.0
5: C1-C2-O3-C4 -76°; C2-O3-C4-C5 175°; C6-C7-C8-O9 -166°; C7-C10-N11-N12 -131°; N11-N12-C13-C14 155°; N12 on C13 equatorial; C16 on C15 equatorial; C18 on C19 equatorial | 13.1

## CCOc1ccc(C=O)c(/N=N/[C@H]2C[C@@H]3CCC[C@H]3CN2)c1

1: C1-C2-O3-C4 180°; C2-O3-C4-C5 0°; C6-C7-C8-O9 24°; C7-C10-N11-N12 35°; N11-N12-C13-C14 112°; N12 on C13 axial; C16 on C15 equatorial; C18 on C19 equatorial | 0.0
2: C1-C2-O3-C4 -78°; C2-O3-C4-C5 -5°; C6-C7-C8-O9 -1°; C7-C10-N11-N12 -164°; N11-N12-C13-C14 109°; N12 on C13 axial; C16 on C15 equatorial; C18 on C19 equatorial | 0.9
3: C1-C2-O3-C4 179°; C2-O3-C4-C5 1°; C6-C7-C8-O9 -25°; C7-C10-N11-N12 -32°; N11-N12-C13-C14 120°; N12 on C13 axial; C16 on C15 equatorial; C18 on C19 equatorial | 0.9
4: C1-C2-O3-C4 -79°; C2-O3-C4-C5 178°; C6-C7-C8-O9 -22°; C7-C10-N11-N12 -36°; N11-N12-C13-C14 117°; N12 on C13 axial; C16 on C15 equatorial; C18 on C19 equatorial | 4.3
5: C1-C2-O3-C4 -78°; C2-O3-C4-C5 176°; C6-C7-C8-O9 166°; C7-C10-N11-N12 129°; N11-N12-C13-C14 66°; N12 on C13 axial; C16 on C15 equatorial; C18 on C19 equatorial | 10.5